Calculated geometry of C=C[C@H](CC#N)S/C=C/c1ccc(OC)cc1, C14H15NOS (isolated molecules, Å, at the energy minimum)

Rotational constants (GHz): 0.854, 0.163, 0.152

32
C14H15NOS
N 0.5936 3.7070 -3.6729
C 0.0291 -0.4683 -1.7149
C 2.0523 1.7111 -2.8146
C -0.6329 -1.4743 2.5211
H -1.6597 0.7069 -1.3860
C 2.7391 -0.6826 -3.2653
H 2.6709 -1.5450 -3.9172
C -1.1609 -0.2847 0.4769
C 1.7981 0.4298 -3.6076
C -1.6246 -0.7638 3.2065
H 1.8351 1.5456 -1.7585
H -3.7667 -0.5876 4.7930
S 0.0685 -0.1399 -3.4339
H -2.6025 0.6810 5.2499
H -2.7562 -0.7855 6.2413
H 1.8725 0.6455 -4.6752
C -2.7859 -0.3944 5.2303
H 3.1008 1.9992 -2.9013
C 3.5842 -0.7033 -2.2348
H 3.6840 0.1248 -1.5469
C 1.2283 2.8218 -3.2861
H -2.7404 1.1471 0.6540
H 4.2117 -1.5643 -2.0579
C -2.3866 0.1817 2.5297
H -3.1602 0.7411 3.0315
C -0.4101 -1.2403 1.1803
C -0.9498 0.0197 -0.9379
H 0.3499 -1.8151 0.6694
O -1.7685 -1.0739 4.5196
H 0.7918 -1.1364 -1.3329
C -2.1457 0.4086 1.1759
H -0.0593 -2.2114 3.0644